# Computed conformers (isolated molecules, atoms numbered as in the SMILES, hydrogens last, from a machine-learned potential, ±0.4 kJ/mol)

## C=Cc1ccc2ccc(SC)nc2c1

{"conformer": "1", "shape": "C1-C2-C3-C4 6°; C8-C9-S10-C11 179°", "relative_energy_kj_per_mol": 0.00}
{"conformer": "2", "shape": "C1-C2-C3-C4 -164°; C8-C9-S10-C11 -179°", "relative_energy_kj_per_mol": 2.58}

## CC(=O)Nc1ccc2ccc(Br)nc2c1

{"conformer": "1", "shape": "C1-C2-N4-C5 178°; C2-N4-C5-C6 2°", "relative_energy_kj_per_mol": 0.00}
{"conformer": "2", "shape": "C1-C2-N4-C5 178°; C2-N4-C5-C6 -178°", "relative_energy_kj_per_mol": 3.09}
{"conformer": "3", "shape": "C1-C2-N4-C5 0°; C2-N4-C5-C6 -180°", "relative_energy_kj_per_mol": 13.67}
{"conformer": "4", "shape": "C1-C2-N4-C5 0°; C2-N4-C5-C6 0°", "relative_energy_kj_per_mol": 18.54}

## CC(=O)Nc1ccc2ccc(C#N)nc2c1

{"conformer": "1", "shape": "C1-C2-N4-C5 177°; C2-N4-C5-C6 2°", "relative_energy_kj_per_mol": 0.00}
{"conformer": "2", "shape": "C1-C2-N4-C5 179°; C2-N4-C5-C6 -179°", "relative_energy_kj_per_mol": 3.29}
{"conformer": "3", "shape": "C1-C2-N4-C5 1°; C2-N4-C5-C6 -148°", "relative_energy_kj_per_mol": 12.64}
{"conformer": "4", "shape": "C1-C2-N4-C5 0°; C2-N4-C5-C6 0°", "relative_energy_kj_per_mol": 19.96}

## CC(=O)Nc1ccc2ccc(C(=O)O)nc2c1

{"conformer": "1", "shape": "C1-C2-N4-C5 177°; C2-N4-C5-C6 -1°; C10-C11-C12-O13 0°; C11-C12-O14-H26 0°; hydrogen bond O14-H···N15 1.97 Å", "relative_energy_kj_per_mol": 0.00}
{"conformer": "2", "shape": "C1-C2-N4-C5 178°; C2-N4-C5-C6 1°; C10-C11-C12-O13 0°; C11-C12-O14-H26 0°; hydrogen bond O14-H···N15 1.98 Å", "relative_energy_kj_per_mol": 0.03}
{"conformer": "3", "shape": "C1-C2-N4-C5 -180°; C2-N4-C5-C6 0°; C10-C11-C12-O13 0°; C11-C12-O14-H26 0°; hydrogen bond O14-H···N15 1.97 Å", "relative_energy_kj_per_mol": 0.15}
{"conformer": "4", "shape": "C1-C2-N4-C5 -178°; C2-N4-C5-C6 179°; C10-C11-C12-O13 0°; C11-C12-O14-H26 0°; hydrogen bond O14-H···N15 1.98 Å", "relative_energy_kj_per_mol": 0.28}
{"conformer": "5", "shape": "C1-C2-N4-C5 0°; C2-N4-C5-C6 180°; C10-C11-C12-O13 0°; C11-C12-O14-H26 0°; hydrogen bond O14-H···N15 1.98 Å", "relative_energy_kj_per_mol": 14.30}